Geometry (calculated, gas phase, Å, at the energy minimum)

**C#C[C@H]1CO[C@H](S(N)(=O)=O)[C@H](N(C)/C=C\[C@]2(O)CCOC2)C1, C14H22N2O5S**

44
C#C[C@H]1CO[C@H](S(N)(=O)=O)[C@H](N(C)/C=C\[C@]2(O)CCOC2)C1 C14H22N2O5S
N 0.500 0.542 4.305
O -0.817 2.034 2.872
H 0.818 -0.404 4.461
H -3.441 0.484 0.099
H 2.329 1.086 -4.960
O 2.064 0.273 -0.959
H 0.957 0.552 1.445
H 0.521 -0.855 -2.263
H 1.261 1.189 4.153
H -1.017 2.992 0.144
H -2.831 1.249 1.578
H 2.660 0.845 -0.469
C 1.244 1.126 -1.787
S -0.637 0.642 3.135
C 2.113 1.768 -2.879
C -0.749 -0.274 0.430
H -2.248 -1.565 -0.385
H -0.838 -2.317 3.014
C -0.083 -3.144 -0.192
H -3.056 2.193 0.103
H 2.755 -0.120 -3.719
H -2.452 -1.251 1.347
H -1.656 -3.510 1.125
O 0.735 0.290 -3.974
C 0.515 2.170 -0.988
H 0.512 -3.304 2.401
O 0.733 -1.342 2.069
C 0.349 0.168 -2.610
H 1.637 2.677 -3.244
O -1.730 -0.183 3.549
C -0.144 -2.465 2.185
N -1.400 0.956 0.007
H -0.708 0.411 -2.534
C 2.090 0.714 -3.967
C -0.943 -2.711 0.911
C -1.721 -1.436 0.561
H -0.017 -0.559 -0.323
H 0.932 3.168 -1.033
H 3.108 2.008 -2.505
C 0.628 -3.484 -1.104
H 1.257 -3.784 -1.906
C -0.622 2.072 -0.272
C 0.138 -0.126 1.687
C -2.749 1.226 0.491

Rotational constants (GHz): 0.417, 0.207, 0.174

**C#C[C@H]1CO[C@H](S(N)(=O)=O)[C@H](N(C)/C=C\[C@@]2(O)CCOC2)C1, C14H22N2O5S**

44
C#C[C@H]1CO[C@H](S(N)(=O)=O)[C@H](N(C)/C=C\[C@@]2(O)CCOC2)C1 C14H22N2O5S
C -1.847 -0.725 -0.075
H -3.155 1.476 -0.673
O 0.552 -2.812 0.177
C 1.201 -2.432 1.365
N -0.541 -0.168 0.285
O -1.128 1.351 -2.410
H 2.559 0.893 -3.714
H -0.899 3.242 0.348
S 1.151 0.153 -2.177
C -4.029 4.518 -0.223
H 1.626 -4.516 1.603
C -0.263 -0.366 1.674
H 0.535 2.344 -1.721
H -2.025 -0.581 -1.138
H -1.774 2.045 1.280
H 4.248 -3.099 2.305
H -1.419 3.394 -2.270
C 1.352 -3.672 2.243
O 2.303 0.252 -1.337
H 3.577 -1.692 3.143
H -0.720 0.333 2.376
H 0.448 -2.029 -0.379
H -4.625 5.374 -0.025
C 0.002 1.395 -1.580
H 1.166 0.229 -4.399
C -0.300 1.225 -0.091
C 3.337 -2.524 2.482
O 2.377 -3.345 3.162
H 2.841 -1.019 0.952
C 2.687 -2.072 1.172
H 0.638 -1.400 3.221
H -2.667 -0.282 0.503
H 0.455 -3.918 2.807
H -1.821 -1.792 0.133
C 0.492 -1.356 2.147
N 1.561 0.765 -3.640
O 0.465 -1.082 -2.381
C -1.976 2.459 -2.144
H -2.774 2.421 -2.881
H 0.618 1.501 0.429
H 3.048 -2.658 0.328
C -3.367 3.534 -0.441
C -1.379 2.262 0.288
C -2.533 2.369 -0.724

Rotational constants (GHz): 0.448, 0.171, 0.139